Conformers, computed (gas phase, atoms numbered as in the SMILES, hydrogens last, ±0.004 eV)

OB(O)[C@H]1CC[C@H]2CC[C@H]21

conformer: shape | energy above the lowest (eV)
1: H11-O1-B2-O3 -180°; O1-B2-O3-H12 0°; O1-B2-C4-C5 1° | 0.000
2: H11-O1-B2-O3 -178°; O1-B2-O3-H12 179°; O1-B2-C4-C5 -153° | 0.083
3: H11-O1-B2-O3 1°; O1-B2-O3-H12 -1°; O1-B2-C4-C5 -13° | 0.128
4: H11-O1-B2-O3 0°; O1-B2-O3-H12 0°; O1-B2-C4-C5 -4° | 0.129

OB(O)[C@H]1CC[C@H]2CC[C@@H]21

1: H11-O1-B2-O3 1°; O1-B2-O3-H12 180°; O1-B2-C4-C5 -42° | 0.000
2: H11-O1-B2-O3 -178°; O1-B2-O3-H12 0°; O1-B2-C4-C5 -162° | 0.012
3: H11-O1-B2-O3 -179°; O1-B2-O3-H12 -179°; O1-B2-C4-C5 153° | 0.106
4: H11-O1-B2-O3 1°; O1-B2-O3-H12 0°; O1-B2-C4-C5 -48° | 0.124

OB(O)[C@H]1CC[C@@H]2CC[C@H]21

1: H11-O1-B2-O3 -180°; O1-B2-O3-H12 0°; O1-B2-C4-C5 -3° | 0.000
2: H11-O1-B2-O3 -179°; O1-B2-O3-H12 -180°; O1-B2-C4-C5 -157° | 0.059
3: H11-O1-B2-O3 -180°; O1-B2-O3-H12 -178°; O1-B2-C4-C5 8° | 0.061
4: H11-O1-B2-O3 0°; O1-B2-O3-H12 -1°; O1-B2-C4-C5 -24° | 0.103